# Bond strengths (computed, gas phase, 298.15 K, some bonds left out, ±0.5 kcal/mol)

## CCCN(C=O)CCN

bond: radicals formed; bond dissociation enthalpy (kcal/mol)
C-H: [CH2]CCN(C=O)CCN + [H] (hydrogen atom); 101.7
N-H: CCCN(C=O)CC[NH] + [H] (hydrogen atom); 100.3
C-H: C[CH]CN(C=O)CCN + [H] (hydrogen atom); 98.8
C-H: CCCN([CH]CN)C=O + [H] (hydrogen atom); 94.9
C-H: CCCN([C]=O)CCN + [H] (hydrogen atom); 94.5
C-N: CCC[N]C=O + [CH2]CN; 94.4
C-H: CC[CH]N(C=O)CCN + [H] (hydrogen atom); 93.6
C-N: CCC[N]CCN + [CH]=O (formyl radical); 93.4
C-N: [CH2]CC + NCC[N]C=O; 93.2
C-C: [CH3] (methyl radical) + [CH2]CN(C=O)CCN; 90.9
C-H: CCCN(C=O)C[CH]N + [H] (hydrogen atom); 90.6
C-N: [CH2]CN(C=O)CCC + [NH2] (amino radical); 87.0
C-C: [CH2]C (ethyl radical) + [CH2]N(C=O)CCN; 81.8
C-C: [CH2]N(C=O)CCC + [CH2]N; 76.1

## CN(C)c1cccc(CCS)c1

C-H: CN(C)c1cc[c]c(CCS)c1 + [H] (hydrogen atom); 113.6
C-H: CN(C)c1c[c]cc(CCS)c1 + [H] (hydrogen atom); 112.1
C-H: CN(C)c1[c]ccc(CCS)c1 + [H] (hydrogen atom); 111.5
C-H: CN(C)c1[c]c(CCS)ccc1 + [H] (hydrogen atom); 111.2
C-C: CN(C)c1c[c]ccc1 + [CH2]CS; 102.6
C-N: C[N]C + SCCc1c[c]ccc1; 94.7
C-H: CN(C)c1cccc(C[CH]S)c1 + [H] (hydrogen atom); 93.9
C-H: [CH2]N(C)c1cccc(CCS)c1 + [H] (hydrogen atom); 90.1
C-H: CN(C)c1cccc([CH]CS)c1 + [H] (hydrogen atom); 88.1
S-H: CN(C)c1cccc(CC[S])c1 + [H] (hydrogen atom); 87.8
C-S: [CH2]Cc1cccc(N(C)C)c1 + [SH] (sulfanyl radical); 76.2
C-C: [CH2]c1cccc(N(C)C)c1 + [CH2]S; 72.7
C-N: [CH3] (methyl radical) + C[N]c1cccc(CCS)c1; 69.9

## CS(=O)(=O)C1=NOCC1

C-H: [CH2]S(=O)(=O)C1=NOCC1 + [H] (hydrogen atom); 105.3
C-H: CS(=O)(=O)C1=NO[CH]C1 + [H] (hydrogen atom); 94.4
C-H: CS(=O)(=O)C1=NOC[CH]1 + [H] (hydrogen atom); 85.2
C-S: C[S](=O)=O + [C]1=NOCC1; 80.6
C-S: [CH3] (methyl radical) + O=[S](=O)C1=NOCC1; 75.9

## CC(C)(C)CC(=O)Nc1cccc(S)c1

C-H: CC(C)(C)CC(=O)Nc1cc[c]c(S)c1 + [H] (hydrogen atom); 114.0
C-H: CC(C)(C)CC(=O)Nc1[c]ccc(S)c1 + [H] (hydrogen atom); 113.7
C-H: CC(C)(C)CC(=O)Nc1[c]c(S)ccc1 + [H] (hydrogen atom); 112.9
C-H: CC(C)(C)CC(=O)Nc1c[c]cc(S)c1 + [H] (hydrogen atom); 112.9
C-N: CC(C)(C)CC([NH])=O + Sc1c[c]ccc1; 110.6
C-H: [CH2]C(C)(C)CC(=O)Nc1cccc(S)c1 + [H] (hydrogen atom); 102.0
N-H: CC(C)(C)CC(=O)[N]c1cccc(S)c1 + [H] (hydrogen atom); 97.4
C-H: CC(C)(C)[CH]C(=O)Nc1cccc(S)c1 + [H] (hydrogen atom); 94.5
C-C: [CH2]C(C)(C)C + O=[C]Nc1cccc(S)c1; 88.0
C-S: CC(C)(C)CC(=O)Nc1c[c]ccc1 + [SH] (sulfanyl radical); 88.0
C-C: [CH3] (methyl radical) + C[C](C)CC(=O)Nc1cccc(S)c1; 86.7
C-N: CC(C)(C)C[C]=O + [NH]c1cccc(S)c1; 83.4
C-C: C[C](C)C (tert-butyl radical) + [CH2]C(=O)Nc1cccc(S)c1; 82.9
S-H: CC(C)(C)CC(=O)Nc1cccc([S])c1 + [H] (hydrogen atom); 80.7

## N#CC1CCOCO1

C-C: [C]#N + [CH]1CCOCO1; 114.2
C-H: N#CC1[CH]COCO1 + [H] (hydrogen atom); 102.8
C-H: N#CC1C[CH]OCO1 + [H] (hydrogen atom); 97.3
C-H: N#CC1CCO[CH]O1 + [H] (hydrogen atom); 97.3
C-H: N#C[C]1CCOCO1 + [H] (hydrogen atom); 88.6

## c1cncc(-c2cccs2)c1 (3-(2-thienyl)pyridine)

C-C: [c]1cccnc1 + [c]1cccs1; 123.5
C-H: [c]1ccc(-c2cccnc2)s1 + [H] (hydrogen atom); 117.6
C-H: [c]1csc(-c2cccnc2)c1 + [H] (hydrogen atom); 115.4
C-H: [c]1ccsc1-c1cccnc1 + [H] (hydrogen atom); 115.1
C-H: [c]1cncc(-c2cccs2)c1 + [H] (hydrogen atom); 113.1
C-H: [c]1ccncc1-c1cccs1 + [H] (hydrogen atom); 112.0
C-H: [c]1ccc(-c2cccs2)cn1 + [H] (hydrogen atom); 107.8
C-H: [c]1ncccc1-c1cccs1 + [H] (hydrogen atom); 106.3

## C=CCC=Cc1cccc(C(=O)O)c1

C-C: [CH]=CCC=C + O=C(O)c1c[c]ccc1; 117.2
C-H: C=CCC=Cc1cc[c]c(C(=O)O)c1 + [H] (hydrogen atom); 114.2
C-H: C=CCC=Cc1[c]c(C(=O)O)ccc1 + [H] (hydrogen atom); 114.1
C-H: C=CCC=Cc1c[c]cc(C(=O)O)c1 + [H] (hydrogen atom); 112.9
C-H: C=CCC=Cc1[c]ccc(C(=O)O)c1 + [H] (hydrogen atom); 112.2
C-H: [CH]=CCC=Cc1cccc(C(=O)O)c1 + [H] (hydrogen atom); 111.2
C-O: C=CCC=Cc1cccc([C]=O)c1 + [OH] (hydroxyl radical); 109.5
O-H: C=CCC=Cc1cccc(C([O])=O)c1 + [H] (hydrogen atom); 109.3
C-H: C=CC[C]=Cc1cccc(C(=O)O)c1 + [H] (hydrogen atom); 108.4
C-H: C=[C]CC=Cc1cccc(C(=O)O)c1 + [H] (hydrogen atom); 108.1
C-C: C=CCC=Cc1c[c]ccc1 + O=[C]O; 106.8
C-H: C=CCC=[C]c1cccc(C(=O)O)c1 + [H] (hydrogen atom); 104.7
C-C: [CH2]C=C (allyl radical) + [CH]=Cc1cccc(C(=O)O)c1; 86.3
C-C: [CH]=C (vinyl radical) + [CH2]C=Cc1cccc(C(=O)O)c1; 81.4
C-H: C=C[CH]C=Cc1cccc(C(=O)O)c1 + [H] (hydrogen atom); 74.5

## CC(=O)NCC(=O)OCC(N)=O

N-H: CC(=O)NCC(=O)OCC([NH])=O + [H] (hydrogen atom); 115.4
C-N: CC(=O)NCC(=O)OC[C]=O + [NH2] (amino radical); 102.9
C-O: CC(=O)NC[C]=O + NC(=O)C[O]; 102.0
C-N: C[C]=O (acetyl radical) + [NH]CC(=O)OCC(N)=O; 99.7
C-H: [CH2]C(=O)NCC(=O)OCC(N)=O + [H] (hydrogen atom); 98.7
C-H: CC(=O)NCC(=O)O[CH]C(N)=O + [H] (hydrogen atom); 96.2
C-N: CC([NH])=O + [CH2]C(=O)OCC(N)=O; 94.6
C-C: [CH3] (methyl radical) + NC(=O)COC(=O)CN[C]=O; 92.1
C-C: [CH2]NC(C)=O + NC(=O)CO[C]=O; 90.4
C-O: CC(=O)NCC([O])=O + [CH2]C(N)=O; 89.4
C-C: [CH2]OC(=O)CNC(C)=O + N[C]=O; 88.6
C-H: CC(=O)N[CH]C(=O)OCC(N)=O + [H] (hydrogen atom); 88.2